Geometry of COC(=O)[C@@H]1[C@@H](NCSC)[C@H](C(F)F)N[C@H]1C(F)F, C10H16F4N2O2S, calculated (isolated molecules, Å, at the energy minimum)

Rotational constants (GHz): 0.324, 0.224, 0.200

35
COC(=O)[C@@H]1[C@@H](NCSC)[C@H](C(F)F)N[C@H]1C(F)F C10H16F4N2O2S
C 0.9460 2.0227 3.3644
O 0.5841 0.9161 2.5245
C -0.3473 1.1937 1.6072
O -0.8503 2.2820 1.4675
C -0.6285 0.0055 0.7295
C 0.1337 0.1323 -0.6393
N 0.9182 -1.0307 -0.9992
C 2.0512 -1.2595 -0.1218
S 3.0048 -2.6941 -0.6257
C 3.6129 -2.0882 -2.2091
C -0.9938 0.3339 -1.6516
C -1.3197 1.8044 -1.8395
F -2.4265 1.9122 -2.6272
F -0.2948 2.4050 -2.5003
N -2.0863 -0.4304 -1.0710
C -2.1113 -0.1064 0.3512
C -2.8059 -1.2080 1.1073
F -4.1115 -1.2606 0.7406
F -2.7705 -0.9382 2.4393
H 0.0740 2.3827 3.9026
H 1.6889 1.6331 4.0496
H 1.3572 2.8302 2.7650
H -0.2855 -0.8921 1.2417
H 0.8072 0.9909 -0.6290
H 0.3308 -1.8570 -1.0321
H 1.7850 -1.4451 0.9261
H 2.6854 -0.3710 -0.1464
H 2.7823 -1.8269 -2.8575
H 4.1899 -2.8928 -2.6577
H 4.2586 -1.2249 -2.0611
H -0.7137 -0.0616 -2.6275
H -1.5017 2.3555 -0.9171
H -2.9722 -0.2544 -1.5260
H -2.6268 0.8309 0.5873
H -2.3640 -2.1891 0.9354